Electron affinities of radicals, calculated (gas phase, 298.15 K, from a machine-learned potential, ±0.02 eV)

radical	anion	electron affinity (eV)
Cc1ccc(C[C](O)C#N)cc1	Cc1ccc(C[C-](O)C#N)cc1	1.224
COC1CCC[C](S(C)(=O)=O)O1	COC1CCC[C-](S(C)(=O)=O)O1	1.663
NC(=O)[CH]OC(=O)NCCl	NC(=O)[CH-]OC(=O)NCCl	1.670
[CH2]C(=O)NN1CCC(c2ccccc2)C1	[CH2-]C(=O)NN1CCC(c2ccccc2)C1	1.795
[NH]Cc1nccc([N+](=O)[O-])n1	[NH-]Cc1nccc([N+](=O)[O-])n1	1.795
CC(=O)[N]N1CCC(c2ccccc2)C1	CC(=O)[N-]N1CCC(c2ccccc2)C1	1.921
N[C](C(=O)NCS)C(F)(F)F	N[C-](C(=O)NCS)C(F)(F)F	1.957
C[CH]C(=O)NCS(C)(=O)=O	C[CH-]C(=O)NCS(C)(=O)=O	2.059
[NH]c1cncc(CO)c1	[NH-]c1cncc(CO)c1	2.072
CCC(=O)N[CH]S(C)(=O)=O	CCC(=O)N[CH-]S(C)(=O)=O	2.080
Nc1cncc(C[O])c1	Nc1cncc(C[O-])c1	2.314
[CH2]S(=O)(=O)C1CCCC(OC)O1	[CH2-]S(=O)(=O)C1CCCC(OC)O1	2.327
[NH]C(C(=O)NCS)C(F)(F)F	[NH-]C(C(=O)NCS)C(F)(F)F	2.364
[CH2]S(=O)(=O)CNC(=O)CC	[CH2-]S(=O)(=O)CNC(=O)CC	2.514
NC(C(=O)NC[S])C(F)(F)F	NC(C(=O)NC[S-])C(F)(F)F	2.748
Cc1ccc(CC([O])C#N)cc1	Cc1ccc(CC([O-])C#N)cc1	3.013
[NH]C(=O)COC(=O)NCCl	[NH-]C(=O)COC(=O)NCCl	3.338
CCC(=O)[N]CS(C)(=O)=O	CCC(=O)[N-]CS(C)(=O)=O	3.541
NC(C(=O)[N]CS)C(F)(F)F	NC(C(=O)[N-]CS)C(F)(F)F	3.583
NC(=O)COC(=O)[N]CCl	NC(=O)COC(=O)[N-]CCl	3.795